## Isomers (computed, isolated molecules, 298.15 K)

### C8H11NO4 (±1 kJ/mol)

isomer,ΔH relative to the lowest isomer listed (kJ/mol)
COC(=O)[C@H]1NC(=O)[C@@H]1CC(C)=O,3
COC(=O)[C@H]1NC(=O)[C@H]1CC(C)=O,0

### C17H31N2OPS (±4 kJ/mol)

isomer,ΔH relative to the lowest isomer listed (kJ/mol)
CC[P@](CNC)[C@]12CC[C@H]1[C@@H](C(=O)NC1CCCCC1)CS2,3
CP(C)[C@]12CCCC[C@]1(C(=O)NC1CCCC1)CNSCC2,0

### C8H14ClNO5S (±1.1 kJ/mol)

isomer,ΔH relative to the lowest isomer listed (kJ/mol)
CO[C@]1(S(C)(=O)=O)[C@H](C(N)=O)[C@@]1(C)[C@H](O)Cl,7
CO[C@]1(S(C)(=O)=O)[C@H](C(N)=O)[C@]1(C)[C@H](O)Cl,5
CO[C@]1(S(C)(=O)=O)[C@H](C(N)=O)[C@]1(C)[C@@H](O)Cl,3
CO[C@]1(S(C)(=O)=O)[C@H](C(N)=O)[C@@]1(C)[C@@H](O)Cl,0

### C14H13F4N3O2S (±4 kJ/mol)

isomer,ΔH relative to the lowest isomer listed (kJ/mol)
CO[C@]1(Sc2n[nH]nc2F)CCCc2ccc(OC(F)(F)F)cc21,162
Cc1ccc2nc(CO[C@H]3SC[C@]3(F)C(F)(F)F)[nH]c2c1C(N)=O,0